Calculated reaction enthalpies from bond strengths (isolated molecules, 298.15 K, bond dissociation enthalpies in kJ/mol, from a machine-learned potential, ±2 kJ/mol)

COc1ccc(CCOC=O)cc1 + methane (C) → COc1ccc(CC(C)OC=O)cc1 + hydrogen ([H][H])
Broken: C-H in COc1ccc(CCOC=O)cc1 413.9, C-H in methane (C) 438.0
Formed: C-C in COc1ccc(CC(C)OC=O)cc1 381.6, H-H in hydrogen ([H][H]) 435.4
ΔH = 851.9 - 817.0 = 34.9 kJ/mol